**Calculated bond strengths (gas phase, 298.15 K, ±2 kJ/mol)**

OCCc1cnsc1Cl:

bond,radicals formed,bond dissociation enthalpy (kJ/mol)
C-C,[CH2]O + [CH2]c1cnsc1Cl,318.2
C-H,OC[CH]c1cnsc1Cl + [H] (hydrogen atom),377.0
C-O,[OH] (hydroxyl radical) + [CH2]Cc1cnsc1Cl,399.0
C-H,O[CH]Cc1cnsc1Cl + [H] (hydrogen atom),400.5
C-Cl,OCCc1[c]snc1 + [Cl] (chlorine atom),409.7
O-H,[O]CCc1cnsc1Cl + [H] (hydrogen atom),442.3
C-C,[CH2]CO + Clc1[c]cns1,459.2
C-H,OCCc1[c]nsc1Cl + [H] (hydrogen atom),463.3

N#Cc1ccc(C2CCC(C3CC3)C2=O)cc1:

bond,radicals formed,bond dissociation enthalpy (kJ/mol)
C-H,N#Cc1ccc([C]2CCC(C3CC3)C2=O)cc1 + [H] (hydrogen atom),331.8
C-H,N#Cc1ccc(C2CC[C](C3CC3)C2=O)cc1 + [H] (hydrogen atom),348.3
C-C,N#Cc1ccc(C2CC[CH]C2=O)cc1 + [CH]1CC1,374.3
C-C,N#Cc1cc[c]cc1 + O=C1[CH]CCC1C1CC1,393.6
C-H,N#Cc1ccc(C2C[CH]C(C3CC3)C2=O)cc1 + [H] (hydrogen atom),412.0
C-H,N#Cc1ccc(C2[CH]CC(C3CC3)C2=O)cc1 + [H] (hydrogen atom),413.1
C-H,N#Cc1ccc(C2CCC([C]3CC3)C2=O)cc1 + [H] (hydrogen atom),438.6
C-H,N#Cc1ccc(C2CCC(C3[CH]C3)C2=O)cc1 + [H] (hydrogen atom),454.4
C-H,N#Cc1c[c]c(C2CCC(C3CC3)C2=O)cc1 + [H] (hydrogen atom),469.7
C-H,N#Cc1[c]cc(C2CCC(C3CC3)C2=O)cc1 + [H] (hydrogen atom),478.3
C-C,[C]#N + O=C1C(c2cc[c]cc2)CCC1C1CC1,562.4

COc1cccnc1C(C)=O:

bond,radicals formed,bond dissociation enthalpy (kJ/mol)
C-O,[CH3] (methyl radical) + CC(=O)c1ncccc1[O],281.1
C-C,COc1cccnc1[C]=O + [CH3] (methyl radical),357.8
C-C,COc1[c]nccc1 + C[C]=O (acetyl radical),365.4
C-H,[CH2]C(=O)c1ncccc1OC + [H] (hydrogen atom),400.1
C-H,[CH2]Oc1cccnc1C(C)=O + [H] (hydrogen atom),409.2
C-O,C[O] (methoxy radical) + CC(=O)c1[c]cccn1,412.0
C-H,COc1cc[c]nc1C(C)=O + [H] (hydrogen atom),453.7
C-H,COc1[c]ccnc1C(C)=O + [H] (hydrogen atom),467.2
C-H,COc1c[c]cnc1C(C)=O + [H] (hydrogen atom),471.3

N#Cc1ccnnn1:

bond,radicals formed,bond dissociation enthalpy (kJ/mol)
C-H,N#Cc1c[c]nnn1 + [H] (hydrogen atom),453.9
C-H,N#Cc1[c]cnnn1 + [H] (hydrogen atom),472.1
C-C,[C]#N + [c]1ccnnn1,510.1